## Conformers, computed (isolated molecules, atoms numbered as in the SMILES, hydrogens last, ±0.004 eV)

### C1C[C@@H]2C[C@@H]3NCSC[C@H]3C[C@@H]2CCS1

| conformer | shape | energy above the lowest (eV) |
| --- | --- | --- |
| 1 | C2 on C3 equatorial; N6 on C5 equatorial; C9 on C10 equatorial; C13 on C12 axial; C4 on C5 equatorial; C11 on C10 equatorial | 0.000 |
| 2 | C2 on C3 equatorial; N6 on C5 equatorial; C9 on C10 equatorial; C13 on C12 axial; C4 on C5 equatorial; C11 on C10 equatorial | 0.139 |
| 3 | differs in other angles | 0.325 |

### C1C[C@@H]2C[C@@H]3NCN[C@H]3[C@H]2CN1

| conformer | shape | energy above the lowest (eV) |
| --- | --- | --- |
| 1 | C4 on C3 equatorial; C9 on C10 equatorial | 0.000 |
| 2 | C4 on C3 equatorial; C9 on C10 equatorial | 0.037 |
| 3 | differs in other angles | 0.134 |

### C1C[C@@H]2C[C@@H]3NCNC[C@H]3C[C@@H]2N1

| conformer | shape | energy above the lowest (eV) |
| --- | --- | --- |
| 1 | C2 on C3 equatorial; N6 on C5 equatorial; C9 on C10 equatorial; N13 on C12 axial; C4 on C5 equatorial; C11 on C10 equatorial | 0.000 |
| 2 | C2 on C3 equatorial; N6 on C5 equatorial; C9 on C10 equatorial; N13 on C12 axial; C4 on C5 equatorial; C11 on C10 equatorial | 0.008 |
| 3 | C2 on C3 equatorial; N6 on C5 equatorial; C9 on C10 equatorial; N13 on C12 axial; C4 on C5 equatorial; C11 on C10 equatorial | 0.106 |
| 4 | differs in other angles | 0.274 |
| 5 | differs in other angles | 0.299 |

### C1C[C@@H]2C[C@H]3NCNC[C@@H]3C[C@@H]2N1

| conformer | shape | energy above the lowest (eV) |
| --- | --- | --- |
| 1 | C2 on C3 axial; N6 on C5 equatorial; C9 on C10 equatorial; N13 on C12 equatorial; C4 on C5 equatorial; C11 on C10 equatorial | 0.000 |
| 2 | C2 on C3 axial; N6 on C5 equatorial; C9 on C10 equatorial; N13 on C12 equatorial; C4 on C5 equatorial; C11 on C10 equatorial | 0.109 |
| 3 | differs in other angles | 0.238 |
| 4 | differs in other angles | 0.325 |

### C1C[C@H]2C[C@@H]3CO[C@@H]3C[C@@H]12

| conformer | shape | energy above the lowest (eV) |
| --- | --- | --- |
| 1 | differs in other angles | 0.000 |
| 2 | differs in other angles | 0.065 |

### C1C[C@@H]2C[C@@H]3S[C@@H]3C[C@@H]2C1

| conformer | shape | energy above the lowest (eV) |
| --- | --- | --- |
| 1 | differs in other angles | 0.000 |
| 2 | differs in other angles | 0.005 |
| 3 | differs in other angles | 0.062 |
| 4 | differs in other angles | 0.114 |